Isomers of C12H18N2, computed (gas phase, 298.15 K, machine-learned potential, ±0.2 kcal/mol)

isomer                   ΔH relative to the lowest isomer listed (kcal/mol)
CN(C)CN(C)/C=C\c1ccccc1  4.6
CN(C)CN(C)/C=C/c1ccccc1  0.0